**Geometry, calculated (gas phase, Å, at the energy minimum)**

FC(F)(F)O[C@@H]1CCCCCS[C@H]1C#C[C@@H]1CCCSC1, C15H21F3OS2:

42
FC(F)(F)O[C@@H]1CCCCCS[C@H]1C#C[C@@H]1CCCSC1 C15H21F3OS2
H 2.423 -0.680 -0.633
H -3.674 -3.298 3.856
S -3.828 -1.492 2.363
H -2.054 -1.632 4.721
H -1.333 0.740 -3.604
H -1.595 0.266 3.036
F 4.454 -1.092 -1.948
C -0.697 -1.687 3.048
C -0.204 0.151 1.481
C -1.189 1.670 -1.710
H -1.099 0.747 -1.138
H -2.124 -1.579 0.670
C 0.646 0.637 0.774
C -2.947 -2.836 3.189
H 0.172 -1.381 3.630
C -2.439 -0.843 1.414
C 1.160 -0.179 -2.277
H 2.547 1.424 0.511
H -1.032 2.811 0.101
C 1.660 1.220 -0.093
H -0.344 -2.411 2.308
S 1.211 2.881 -0.710
H 1.482 1.755 -3.170
C -0.663 1.457 -3.124
H -0.813 3.770 -1.359
C 4.444 0.183 -1.532
C 2.120 0.223 -1.168
H -1.268 -3.187 4.471
C -0.589 2.807 -0.894
H 1.661 -0.984 -2.816
H -0.755 2.386 -3.693
C 0.774 0.936 -3.262
H -2.262 1.873 -1.773
H 0.885 0.552 -4.277
O 3.294 0.801 -1.796
H 0.281 -0.629 -1.812
H -2.814 0.032 0.884
F 4.726 0.149 -0.220
C -1.249 -0.465 2.301
C -1.731 -2.342 3.957
F 5.420 0.824 -2.147
H -2.657 -3.579 2.444

Rotational constants (GHz): 0.392, 0.126, 0.109

FC(F)(F)O[C@@H]1CCCNSC1, C6H10F3NOS:

22
FC(F)(F)O[C@@H]1CCCNSC1 C6H10F3NOS
H -1.828 0.639 -0.006
C 0.739 -2.560 1.276
C 0.611 0.720 1.397
F -0.443 -3.185 1.399
H 0.388 3.295 -0.784
F 1.611 -3.425 0.790
C -0.217 -0.445 0.880
H -1.757 -1.069 -0.413
H -0.048 1.443 1.878
H -1.068 -0.228 -2.442
S 1.555 1.598 0.143
H -0.816 -0.816 1.713
C -1.152 -0.170 -0.292
H -1.181 2.116 -2.135
N 0.230 2.307 -0.654
H 1.327 0.354 2.132
C -0.236 1.638 -1.868
C -0.460 0.152 -1.621
O 0.683 -1.508 0.464
F 1.119 -2.238 2.523
H 0.451 1.760 -2.711
H 0.489 -0.378 -1.669

Rotational constants (GHz): 1.600, 0.490, 0.438